**Electron affinities of radicals (calculated, isolated molecules, 298.15 K, ±0.02 eV)**

radical: anion, electron affinity (eV)
[NH]CC(N)C(=O)OCC(=O)O: [NH-]CC(N)C(=O)OCC(=O)O, 1.635
NC[C](N)C(=O)OCC(=O)O: NC[C-](N)C(=O)OCC(=O)O, 1.284
NCC(N)C(=O)O[CH]C(=O)O: NCC(N)C(=O)O[CH-]C(=O)O, 2.213
NCC(N)C(=O)OCC([O])=O: NCC(N)C(=O)OCC(=O)[O-], 4.158
[NH]N=CC(F)F: [NH-]N=CC(F)F, 2.116
C1C[N]c2nn[nH]c2C1: C1C[N-]c2nn[nH]c2C1, 1.327
C1CNC2=C(C1)[N]N=N2: C1CNc2nn[n-]c2C1, 2.411